Effects of one substituent (calculated, gas phase, 298.15 K, ±0.6 kcal/mol):

Bond dissociation enthalpy

substituent: molecule | product | bond dissociation enthalpy (kcal/mol)
tert-butyl: CC(CC(C)(C)C)C(N)=O | [CH3] + CC(C)(C)C[CH]C(N)=O | 81.8
methylthio: CSCC(C)C(N)=O | CSC[CH]C(N)=O + [CH3] | 82.3
H: CC(C)C(N)=O | [CH3] + C[CH]C(N)=O | 82.7
carbamoyl: CC(CC(N)=O)C(N)=O | [CH3] + NC(=O)[CH]CC(N)=O | 83.0
hydroxymethyl: CC(CCO)C(N)=O | [CH3] + NC(=O)[CH]CCO | 83.0
isopropyl: CC(C)CC(C)C(N)=O | CC(C)C[CH]C(N)=O + [CH3] | 83.0
mercapto: CC(CS)C(N)=O | [CH3] + NC(=O)[CH]CS | 83.2
bromo: CC(CBr)C(N)=O | [CH3] + NC(=O)[CH]CBr | 83.4
methylsulfonyl: CC(CS(C)(=O)=O)C(N)=O | [CH3] + CS(=O)(=O)C[CH]C(N)=O | 83.5
ethyl: CCCC(C)C(N)=O | CCC[CH]C(N)=O + [CH3] | 83.6
cyclopropyl: CC(CC1CC1)C(N)=O | [CH3] + NC(=O)[CH]CC1CC1 | 83.7
methyl: CCC(C)C(N)=O | CC[CH]C(N)=O + [CH3] | 83.8
vinyl: C=CCC(C)C(N)=O | C=CC[CH]C(N)=O + [CH3] | 84.1
carboxy: CC(CC(=O)O)C(N)=O | [CH3] + NC(=O)[CH]CC(=O)O | 84.2
benzyl: CC(CCc1ccccc1)C(N)=O | [CH3] + NC(=O)[CH]CCc1ccccc1 | 84.3
trifluoromethyl: CC(CC(F)(F)F)C(N)=O | [CH3] + NC(=O)[CH]CC(F)(F)F | 84.3
dimethylamino: CC(CN(C)C)C(N)=O | [CH3] + CN(C)C[CH]C(N)=O | 84.4
phenyl: CC(Cc1ccccc1)C(N)=O | [CH3] + NC(=O)[CH]Cc1ccccc1 | 84.5
ethynyl: C#CCC(C)C(N)=O | C#CC[CH]C(N)=O + [CH3] | 84.9
chloro: CC(CCl)C(N)=O | [CH3] + NC(=O)[CH]CCl | 85.0
formyl: CC(CC=O)C(N)=O | [CH3] + NC(=O)[CH]CC=O | 85.0
hydroxy: CC(CO)C(N)=O | [CH3] + NC(=O)[CH]CO | 85.0
amino: CC(CN)C(N)=O | [CH3] + NC[CH]C(N)=O | 85.2
acetoxy: CC(=O)OCC(C)C(N)=O | CC(=O)OC[CH]C(N)=O + [CH3] | 85.3
acetyl: CC(=O)CC(C)C(N)=O | CC(=O)C[CH]C(N)=O + [CH3] | 85.3
aminomethyl: CC(CCN)C(N)=O | [CH3] + NCC[CH]C(N)=O | 85.4
methoxycarbonyl: COC(=O)CC(C)C(N)=O | COC(=O)C[CH]C(N)=O + [CH3] | 85.5
cyano: CC(CC#N)C(N)=O | [CH3] + N#CC[CH]C(N)=O | 85.5
acetamido: CC(=O)NCC(C)C(N)=O | CC(=O)NC[CH]C(N)=O + [CH3] | 85.8
fluoro: CC(CF)C(N)=O | [CH3] + NC(=O)[CH]CF | 85.8
nitro: CC(C[N+](=O)[O-])C(N)=O | [CH3] + NC(=O)[CH]C[N+](=O)[O-] | 86.3
methoxy: COCC(C)C(N)=O | COC[CH]C(N)=O + [CH3] | 86.4

dimethylamino: CN(C)c1cncc(-c2ccccc2)c1 | CN(C)c1[c]ncc(-c2ccccc2)c1 + [H] | 104.7
carbamoyl: NC(=O)c1cncc(-c2ccccc2)c1 | NC(=O)c1[c]ncc(-c2ccccc2)c1 + [H] | 105.0
tert-butyl: CC(C)(C)c1cncc(-c2ccccc2)c1 | CC(C)(C)c1[c]ncc(-c2ccccc2)c1 + [H] | 105.7
methoxy: COc1cncc(-c2ccccc2)c1 | COc1[c]ncc(-c2ccccc2)c1 + [H] | 105.9
acetamido: CC(=O)Nc1cncc(-c2ccccc2)c1 | CC(=O)Nc1[c]ncc(-c2ccccc2)c1 + [H] | 106.1
hydroxy: Oc1cncc(-c2ccccc2)c1 | Oc1[c]ncc(-c2ccccc2)c1 + [H] | 106.4
cyclopropyl: c1ccc(-c2cncc(C3CC3)c2)cc1 | [c]1ncc(-c2ccccc2)cc1C1CC1 + [H] | 106.5
methylthio: CSc1cncc(-c2ccccc2)c1 | CSc1[c]ncc(-c2ccccc2)c1 + [H] | 106.5
acetyl: CC(=O)c1cncc(-c2ccccc2)c1 | CC(=O)c1[c]ncc(-c2ccccc2)c1 + [H] | 106.5
vinyl: C=Cc1cncc(-c2ccccc2)c1 | C=Cc1[c]ncc(-c2ccccc2)c1 + [H] | 106.7
amino: Nc1cncc(-c2ccccc2)c1 | Nc1[c]ncc(-c2ccccc2)c1 + [H] | 106.7
isopropyl: CC(C)c1cncc(-c2ccccc2)c1 | CC(C)c1[c]ncc(-c2ccccc2)c1 + [H] | 106.7
phenyl: c1ccc(-c2cncc(-c3ccccc3)c2)cc1 | [c]1ncc(-c2ccccc2)cc1-c1ccccc1 + [H] | 106.9
methyl: Cc1cncc(-c2ccccc2)c1 | Cc1[c]ncc(-c2ccccc2)c1 + [H] | 107.1
ethyl: CCc1cncc(-c2ccccc2)c1 | CCc1[c]ncc(-c2ccccc2)c1 + [H] | 107.1
aminomethyl: NCc1cncc(-c2ccccc2)c1 | NCc1[c]ncc(-c2ccccc2)c1 + [H] | 107.2
hydroxymethyl: OCc1cncc(-c2ccccc2)c1 | OCc1[c]ncc(-c2ccccc2)c1 + [H] | 107.3
mercapto: Sc1cncc(-c2ccccc2)c1 | Sc1[c]ncc(-c2ccccc2)c1 + [H] | 107.4
H: 3-phenylpyridine, c1ccc(-c2cccnc2)cc1 | [c]1ccc(-c2ccccc2)cn1 + [H] | 107.6
acetoxy: CC(=O)Oc1cncc(-c2ccccc2)c1 | CC(=O)Oc1[c]ncc(-c2ccccc2)c1 + [H] | 108.3
fluoro: Fc1cncc(-c2ccccc2)c1 | Fc1[c]ncc(-c2ccccc2)c1 + [H] | 108.4
methoxycarbonyl: COC(=O)c1cncc(-c2ccccc2)c1 | COC(=O)c1[c]ncc(-c2ccccc2)c1 + [H] | 108.5
trifluoromethyl: FC(F)(F)c1cncc(-c2ccccc2)c1 | FC(F)(F)c1[c]ncc(-c2ccccc2)c1 + [H] | 108.5
ethynyl: C#Cc1cncc(-c2ccccc2)c1 | C#Cc1[c]ncc(-c2ccccc2)c1 + [H] | 108.6
carboxy: O=C(O)c1cncc(-c2ccccc2)c1 | O=C(O)c1[c]ncc(-c2ccccc2)c1 + [H] | 108.6
methylsulfonyl: CS(=O)(=O)c1cncc(-c2ccccc2)c1 | CS(=O)(=O)c1[c]ncc(-c2ccccc2)c1 + [H] | 108.7
bromo: Brc1cncc(-c2ccccc2)c1 | Brc1[c]ncc(-c2ccccc2)c1 + [H] | 108.8
chloro: Clc1cncc(-c2ccccc2)c1 | Clc1[c]ncc(-c2ccccc2)c1 + [H] | 108.9
cyano: N#Cc1cncc(-c2ccccc2)c1 | N#Cc1[c]ncc(-c2ccccc2)c1 + [H] | 109.0
formyl: O=Cc1cncc(-c2ccccc2)c1 | O=Cc1[c]ncc(-c2ccccc2)c1 + [H] | 109.3
nitro: O=[N+]([O-])c1cncc(-c2ccccc2)c1 | O=[N+]([O-])c1[c]ncc(-c2ccccc2)c1 + [H] | 109.6

Hydration of the carbonyl group with O

substituent: molecule | product | reaction enthalpy (kcal/mol)
methylsulfonyl: CS(=O)(=O)CC(=O)CCN | CS(=O)(=O)CC(O)(O)CCN | -11.3
cyano: N#CCC(=O)CCN | N#CCC(O)(O)CCN | -10.9
nitro: NCCC(=O)C[N+](=O)[O-] | NCCC(O)(O)C[N+](=O)[O-] | -10.9
fluoro: NCCC(=O)CF | NCCC(O)(O)CF | -10.6
dimethylamino: CN(C)CC(=O)CCN | CN(C)CC(O)(O)CCN | -10.5
carboxy: NCCC(=O)CC(=O)O | NCCC(O)(O)CC(=O)O | -10.3
bromo: NCCC(=O)CBr | NCCC(O)(O)CBr | -10.0
methoxycarbonyl: COC(=O)CC(=O)CCN | COC(=O)CC(O)(O)CCN | -9.3
carbamoyl: NCCC(=O)CC(N)=O | NCCC(O)(O)CC(N)=O | -9.2
ethynyl: C#CCC(=O)CCN | C#CCC(O)(O)CCN | -9.2
trifluoromethyl: NCCC(=O)CC(F)(F)F | NCCC(O)(O)CC(F)(F)F | -8.8
amino: NCCC(=O)CN | NCCC(O)(O)CN | -8.7
phenyl: NCCC(=O)Cc1ccccc1 | NCCC(O)(O)Cc1ccccc1 | -8.7
hydroxy: NCCC(=O)CO | NCCC(O)(O)CO | -8.7
cyclopropyl: NCCC(=O)CC1CC1 | NCCC(O)(O)CC1CC1 | -8.7
acetamido: CC(=O)NCC(=O)CCN | CC(=O)NCC(O)(O)CCN | -8.6
methoxy: COCC(=O)CCN | COCC(O)(O)CCN | -8.5
sulfooxy: NCCC(=O)COS(=O)(=O)O | NCCC(O)(O)COS(=O)(=O)O | -8.4
methylperoxy: COOCC(=O)CCN | COOCC(O)(O)CCN | -8.3
benzyl: NCCC(=O)CCc1ccccc1 | NCCC(O)(O)CCc1ccccc1 | -8.2
chloro: NCCC(=O)CCl | NCCC(O)(O)CCl | -7.9
acetoxy: CC(=O)OCC(=O)CCN | CC(=O)OCC(O)(O)CCN | -7.8
H: CC(=O)CCN | CC(O)(O)CCN | -7.7
mercapto: NCCC(=O)CS | NCCC(O)(O)CS | -7.4
dimethylphosphoryl: CP(C)(=O)CC(=O)CCN | CP(C)(=O)CC(O)(O)CCN | -7.3
methyl: CCC(=O)CCN | CCC(O)(O)CCN | -7.1
ethyl: CCCC(=O)CCN | CCCC(O)(O)CCN | -6.9
propargyl: C#CCCC(=O)CCN | C#CCCC(O)(O)CCN | -5.9
methylthio: CSCC(=O)CCN | CSCC(O)(O)CCN | -5.9
vinyl: C=CCC(=O)CCN | C=CCC(O)(O)CCN | -5.7
hydroxymethyl: NCCC(=O)CCO | NCCC(O)(O)CCO | -5.7
aminomethyl: NCCC(=O)CCN | NCCC(O)(O)CCN | -5.4
isopropyl: CC(C)CC(=O)CCN | CC(C)CC(O)(O)CCN | -5.3
tert-butyl: CC(C)(C)CC(=O)CCN | CC(C)(C)CC(O)(O)CCN | -3.9